Conformers (computed, gas phase, atoms numbered as in the SMILES, hydrogens last, ±0.1 kcal/mol)

C/C=C/C=C/C=C\CC(C)=O

{"conformer": "1", "shape": "C2-C3-C4-C5 178°; C4-C5-C6-C7 179°; C6-C7-C8-C9 106°; C7-C8-C9-C10 -80°", "energy_above_the_lowest_kcal_per_mol": 0.00}
{"conformer": "2", "shape": "C2-C3-C4-C5 180°; C4-C5-C6-C7 179°; C6-C7-C8-C9 76°; C7-C8-C9-C10 66°", "energy_above_the_lowest_kcal_per_mol": 0.18}
{"conformer": "3", "shape": "C2-C3-C4-C5 -180°; C4-C5-C6-C7 -180°; C6-C7-C8-C9 -151°; C7-C8-C9-C10 169°", "energy_above_the_lowest_kcal_per_mol": 0.57}
{"conformer": "4", "shape": "C2-C3-C4-C5 25°; C4-C5-C6-C7 178°; C6-C7-C8-C9 -73°; C7-C8-C9-C10 -67°", "energy_above_the_lowest_kcal_per_mol": 2.98}

C/C=C/C=C\C=C/CC(C)=O

{"conformer": "1", "shape": "C2-C3-C4-C5 180°; C4-C5-C6-C7 -179°; C6-C7-C8-C9 103°; C7-C8-C9-C10 -81°", "energy_above_the_lowest_kcal_per_mol": 0.00}
{"conformer": "2", "shape": "C2-C3-C4-C5 -179°; C4-C5-C6-C7 179°; C6-C7-C8-C9 105°; C7-C8-C9-C10 -80°", "energy_above_the_lowest_kcal_per_mol": 0.02}
{"conformer": "3", "shape": "C2-C3-C4-C5 179°; C4-C5-C6-C7 -177°; C6-C7-C8-C9 -79°; C7-C8-C9-C10 -63°", "energy_above_the_lowest_kcal_per_mol": 0.40}
{"conformer": "4", "shape": "C2-C3-C4-C5 -179°; C4-C5-C6-C7 -179°; C6-C7-C8-C9 -75°; C7-C8-C9-C10 -59°", "energy_above_the_lowest_kcal_per_mol": 0.42}
{"conformer": "5", "shape": "C2-C3-C4-C5 171°; C4-C5-C6-C7 -54°; C6-C7-C8-C9 116°; C7-C8-C9-C10 -172°", "energy_above_the_lowest_kcal_per_mol": 0.67}

C/C=C/C=C\C=C\CC(C)=O

{"conformer": "1", "shape": "C2-C3-C4-C5 179°; C4-C5-C6-C7 -179°; C6-C7-C8-C9 115°; C7-C8-C9-C10 -83°", "energy_above_the_lowest_kcal_per_mol": 0.00}
{"conformer": "2", "shape": "C2-C3-C4-C5 -180°; C4-C5-C6-C7 180°; C6-C7-C8-C9 129°; C7-C8-C9-C10 -166°", "energy_above_the_lowest_kcal_per_mol": 0.25}
{"conformer": "3", "shape": "C2-C3-C4-C5 -180°; C4-C5-C6-C7 179°; C6-C7-C8-C9 -107°; C7-C8-C9-C10 -65°", "energy_above_the_lowest_kcal_per_mol": 0.65}
{"conformer": "4", "shape": "C2-C3-C4-C5 -180°; C4-C5-C6-C7 179°; C6-C7-C8-C9 19°; C7-C8-C9-C10 80°", "energy_above_the_lowest_kcal_per_mol": 0.86}
{"conformer": "5", "shape": "C2-C3-C4-C5 176°; C4-C5-C6-C7 -43°; C6-C7-C8-C9 -119°; C7-C8-C9-C10 179°", "energy_above_the_lowest_kcal_per_mol": 2.46}